# Enthalpies of homolysis, calculated (gas phase, 298.15 K, some bonds left out, ±0.02 eV)

## CC(C)C1(C)CS1

bond: radicals formed; enthalpy of homolysis (eV)
C-C: C[CH]C + C[C]1CS1; 3.891
C-C: CC(C)[C]1CS1 + [CH3]; 3.955
C-H: CC(C)C1(C)[CH]S1 + [H]; 4.382
C-H: [CH2]C(C)C1(C)CS1 + [H]; 4.408

## CC(C)C1(F)CCCO1

C-C: [CH3] + C[CH]C1(F)CCCO1; 3.902
C-C: C[CH]C + F[C]1CCCO1; 4.016
C-H: CC(C)C1(F)CC[CH]O1 + [H]; 4.138
C-H: C[C](C)C1(F)CCCO1 + [H]; 4.262
C-H: CC(C)C1(F)C[CH]CO1 + [H]; 4.270
C-H: CC(C)C1(F)[CH]CCO1 + [H]; 4.316
C-H: [CH2]C(C)C1(F)CCCO1 + [H]; 4.429
C-F: CC(C)[C]1CCCO1 + [F]; 5.158